**Geometry (calculated, isolated molecules, Å, at the energy minimum)**

**[SiH3]/C=C/C=C/C=C\S, C6H10SSi**

Rotational constants (GHz): 5.018, 0.358, 0.336

18
[SiH3]/C=C/C=C/C=C\S C6H10SSi
H -0.76 1.30 -0.67
H 2.26 1.60 -1.02
H 1.02 -2.54 1.33
H -3.02 -3.93 2.35
H -0.63 -4.02 2.24
C 1.22 1.89 -1.11
C -0.02 -2.26 1.24
C -0.94 -3.10 1.76
C 0.61 -0.19 0.07
H 1.37 4.63 -1.26
H 1.66 -0.46 0.15
H -1.37 -0.73 0.49
H -0.70 3.61 -1.93
H 1.24 3.49 -3.35
C 0.30 1.05 -0.60
S -2.67 -2.81 1.70
Si 0.77 3.48 -1.95
C -0.33 -1.02 0.58

**[SiH3]/C=C/C=C\C=C/S, C6H10SSi**

Rotational constants (GHz): 6.846, 0.364, 0.347

18
[SiH3]/C=C/C=C\C=C/S C6H10SSi
H -0.46 -1.03 0.35
H 5.20 1.81 -0.21
C 0.92 1.23 -0.40
H -4.02 -2.54 -0.67
C -0.41 1.00 -0.43
Si -3.26 -1.94 0.45
C -1.08 -0.22 -0.02
C -2.41 -0.39 -0.08
H -1.05 1.79 -0.80
S 3.93 2.13 -0.43
C 3.26 0.60 0.09
H 3.97 -0.13 0.44
H -4.21 -1.68 1.55
H -2.23 -2.90 0.91
H 1.27 2.20 -0.74
H -3.00 0.45 -0.46
H 1.65 -0.67 0.41
C 1.94 0.31 0.06

**[SiH3]/C=C/C=C\C=C\S, C6H10SSi**

Rotational constants (GHz): 3.362, 0.384, 0.346

18
[SiH3]/C=C/C=C\C=C\S C6H10SSi
H -0.28 -0.71 -0.54
H -1.51 -2.19 -2.32
H -2.14 -0.65 -4.06
H -3.74 -1.29 -2.42
C 2.42 0.07 2.39
C 1.47 0.06 1.45
C 0.68 1.23 1.14
C -0.30 1.33 0.22
H -2.21 1.37 -1.63
H 0.92 2.12 1.72
H 1.27 -0.86 0.90
C -1.75 0.39 -1.55
S 3.45 -1.25 2.88
H 2.63 0.98 2.95
H 2.95 -2.16 2.03
Si -2.31 -0.99 -2.63
C -0.76 0.25 -0.64
H -0.80 2.28 0.10

**C#C[C@H]1CN(C(F)(F)F)CCO1, C7H8F3NO**

Rotational constants (GHz): 1.719, 0.599, 0.493

20
C#C[C@H]1CN(C(F)(F)F)CCO1 C7H8F3NO
H -1.59 0.88 -0.75
H 0.23 2.34 -0.51
C -1.59 -0.80 -2.01
H 1.84 1.49 1.13
C -2.17 -1.54 -2.75
F -0.66 -0.79 2.93
H 2.09 0.02 0.16
H -1.39 -1.10 0.68
N 0.19 0.21 1.10
C 0.89 1.52 -0.80
O 0.22 0.64 -1.68
C -0.51 -0.71 0.19
C -0.91 0.08 -1.05
F 1.03 0.54 3.15
C 1.36 0.79 0.44
C 0.46 -0.35 2.35
F 1.30 -1.41 2.31
H 1.74 1.92 -1.35
H 0.13 -1.54 -0.12
H -2.67 -2.19 -3.42

**Nc1nc(C(=O)CSc2cccc3c2oc2ccccc23)n[nH]1, C16H12N4O2S**

Rotational constants (GHz): 0.402, 0.237, 0.211

35
Nc1nc(C(=O)CSc2cccc3c2oc2ccccc23)n[nH]1 C16H12N4O2S
C -0.99 -1.94 1.24
C -1.80 2.26 1.67
C -2.42 -2.19 0.88
H 1.28 -1.26 3.12
C 3.26 1.33 -1.57
H -2.08 2.81 2.56
H -3.51 -2.73 -0.87
H 0.23 2.97 1.67
S -3.63 -0.40 -0.80
C -0.18 1.62 0.04
O -0.68 0.19 -1.69
C 2.35 1.82 -0.65
C -1.16 0.84 -0.58
C 1.02 1.40 -0.73
C 1.07 -1.63 1.03
C 0.65 0.51 -1.75
C 1.54 0.01 -2.68
C 2.86 0.43 -2.57
H -3.74 1.33 1.49
C -0.51 2.35 1.18
C -2.75 1.43 1.06
H 4.29 1.64 -1.52
C -2.45 0.69 -0.08
N 2.37 -1.55 0.58
N 0.01 -1.93 0.31
H -1.90 -2.04 -1.22
O -3.23 -2.52 1.71
N 0.71 -1.47 2.32
H 2.39 -1.45 -0.43
C -2.78 -1.99 -0.58
H 2.91 -0.81 1.01
H 3.59 0.07 -3.28
H 1.22 -0.68 -3.45
H 2.66 2.51 0.12
N -0.62 -1.66 2.47

**CC(C)(C)C[C@H](N)CC(F)(F)F, C8H16F3N**

Rotational constants (GHz): 1.592, 0.475, 0.432

28
CC(C)(C)C[C@H](N)CC(F)(F)F C8H16F3N
H -0.44 -3.11 0.89
H 0.80 2.36 -1.57
H -1.29 3.32 -0.63
C -1.44 0.80 -1.64
C -0.66 1.26 -0.41
F 1.77 -3.47 0.61
H 1.28 0.70 -1.25
F 3.47 -2.20 0.95
H 1.37 1.91 0.04
H -2.33 2.36 0.42
H -1.80 0.00 0.88
C 0.79 1.57 -0.82
N -0.83 -2.20 1.09
C -0.06 -1.15 0.43
C -1.30 2.54 0.13
C 2.25 -2.23 0.41
H -1.01 -0.10 -2.08
H 1.32 -1.30 2.07
C -0.74 0.20 0.70
H -1.78 -2.20 0.74
H 0.00 -1.30 -0.66
H -0.35 0.61 1.63
H -0.76 2.91 1.00
H -2.48 0.60 -1.39
C 1.36 -1.16 0.99
H 1.87 -0.21 0.79
F 2.40 -2.08 -0.92
H -1.42 1.57 -2.41